Conformers (calculated, isolated molecules, atoms numbered as in the SMILES, hydrogens last, ±0.4 kJ/mol):

Nc1ccc([C@@H](C=O)c2ccccc2)cc1

conformer  shape                                                                       ΔE (kJ/mol)
1          H17-N1-C2-C3 -27°; C4-C5-C6-C7 106°; C5-C6-C7-O8 -117°; C5-C6-C9-C10 -156°  0.0
2          H17-N1-C2-C3 -27°; C4-C5-C6-C7 37°; C5-C6-C7-O8 -115°; C5-C6-C9-C10 131°    0.5
3          H17-N1-C2-C3 -157°; C4-C5-C6-C7 142°; C5-C6-C7-O8 117°; C5-C6-C9-C10 -60°   3.7
4          H17-N1-C2-C3 -26°; C4-C5-C6-C7 111°; C5-C6-C7-O8 10°; C5-C6-C9-C10 -91°     4.3
5          H17-N1-C2-C3 -156°; C4-C5-C6-C7 -63°; C5-C6-C7-O8 8°; C5-C6-C9-C10 88°      4.8

CS(=O)(=O)[C@@H]1CCC[C@@H](/N=N/c2ccccc2)O1

conformer  shape                                                                                               ΔE (kJ/mol)
1          C1-S2-C5-C6 -177°; C8-C9-N10-N11 -89°; N10-N11-C12-C13 -1°; S2 on C5 axial; N10 on C9 equatorial    0.0
2          C1-S2-C5-C6 -177°; C8-C9-N10-N11 122°; N10-N11-C12-C13 -6°; S2 on C5 axial; N10 on C9 equatorial    5.2
3          C1-S2-C5-C6 -177°; C8-C9-N10-N11 127°; N10-N11-C12-C13 -175°; S2 on C5 axial; N10 on C9 equatorial  5.2
4          C1-S2-C5-C6 174°; C8-C9-N10-N11 111°; N10-N11-C12-C13 -15°                                          13.8

CS(=O)(=O)[C@@H]1CCC[C@H](/N=N/c2ccccc2)O1

conformer  shape                                                                                                    ΔE (kJ/mol)
1          C1-S2-C5-C6 171°; C8-C9-N10-N11 91°; N10-N11-C12-C13 -179°; S2 on C5 equatorial; N10 on C9 equatorial    0.0
2          C1-S2-C5-C6 74°; C8-C9-N10-N11 92°; N10-N11-C12-C13 -179°; S2 on C5 equatorial; N10 on C9 equatorial     3.5
3          C1-S2-C5-C6 170°; C8-C9-N10-N11 -121°; N10-N11-C12-C13 -174°; S2 on C5 equatorial; N10 on C9 equatorial  5.1